Enthalpies of isomers, calculated (gas phase, 298.15 K, from a machine-learned potential, ±0.2 kcal/mol):

C12H20:

isomer: relative enthalpy (kcal/mol)
C=C(C)[C@H]1CC[C@@H](C2CC2)CC1: 1.4
C=C(C)[C@H]1CC[C@H](C2CC2)CC1: 0.0

C5H6ClFO2:

O=C(Cl)CCC(=O)CF: 9.2
O=C(/C=C/CCl)OCF: 16.9
O=C(F)CCC(=O)CCl: 0.0
O=C(/C=C(\O)CF)CCl: 16.7
O=C(/C=C/[C@@H](O)Cl)CF: 30.2

C10H19N3:

C#CN1[C@@H](C)[C@@H](C)N[C@@]1(C)N(C)C: 2.6
C#CN1[C@@H](C)[C@@H](C)N[C@]1(C)N(C)C: 1.7
C#CN1[C@@H](C)[C@H](C)N[C@@]1(C)N(C)C: 0.0
C#CN1[C@@H](C)[C@H](C)N[C@]1(C)N(C)C: 1.7